## Calculated tautomers (isolated molecules, 298.15 K, ±0.02 eV)

| tautomer A | tautomer B | ΔH (A to B) (eV) | ΔG (A to B) (eV) |
| --- | --- | --- | --- |
| CC(C)(C)C1CCN(C#N)C(=O)C1 | CC(C)(C)C1C=C(O)N(C#N)CC1 | 0.812 | 0.805 |
| O=C1OC(Br)CC1Br | OC1=C(Br)CC(Br)O1 | 0.951 | 0.942 |